## Calculated reaction thermochemistry (isolated molecules, 298.15 K, ±0.03 eV)

reaction	reaction enthalpy (eV)	Gibbs energy of reaction (eV)
O=Cc1ccc2nc(C=O)[nH]c2c1 + ClCl -> O=Cc1nc2ccc(C=O)c(Cl)c2[nH]1 + Cl	-1.166	-1.146
O=Cc1ccc2nc(C=O)[nH]c2c1 + CO -> COC(O)c1nc2ccc(C=O)cc2[nH]1	-0.467	0.078
O=Cc1ccc2nc(C=O)[nH]c2c1 + CN -> CN=Cc1ccc2nc(C=O)[nH]c2c1 + O	-0.226	-0.168
O=Cc1ccc2nc(C=O)[nH]c2c1 + OO -> O=Cc1nc2ccc(C(=O)O)cc2[nH]1 + O	-3.775	-3.713